Reaction enthalpies from bond strengths (computed, isolated molecules, 298.15 K, bond dissociation enthalpies in kcal/mol, from a machine-learned potential, ±0.5 kcal/mol):

C=C(C=COC)C(C)C + BrBr → C=C(Br)C(C)C + COC=CBr
Broken: C-C in C=C(C=COC)C(C)C 112.6, Br-Br in BrBr 46.0
Formed: C-Br in C=C(Br)C(C)C 79.6, C-Br in COC=CBr 79.4
ΔH = 158.6 - 159.0 = -0.4 kcal/mol

CC#CBr + Br → CBr + C#CBr
Broken: C-C in CC#CBr 125.2, Br-H in Br 87.2
Formed: C-Br in CBr 70.2, C-H in C#CBr 132.1
ΔH = 212.4 - 202.3 = 10.1 kcal/mol

N#CCC=CC[SiH3] + CCl → C[SiH3] + N#CCC=CCCl
Broken: Si-C in N#CCC=CC[SiH3] 72.7, C-Cl in CCl 83.6
Formed: Si-C in C[SiH3] 88.8, C-Cl in N#CCC=CCCl 69.6
ΔH = 156.3 - 158.4 = -2.1 kcal/mol